## Computed proton affinities of Cc1cccc(NCCO)c1 (isolated molecules, 298.15 K, machine-learned potential, ±2 kJ/mol)

ion formed: atom; proton affinity (kJ/mol)
Cc1cccc([NH2+]CCO)c1: N; 944.7